Conformers, calculated (gas phase, atoms numbered as in the SMILES, hydrogens last, ±0.1 kcal/mol):

C[C@H](C/C=N/O)[C@]1(C)CCOC[C@@H]1/C=N\O

| conformer | shape | ΔE (kcal/mol) |
| --- | --- | --- |
| 1 | C1-C2-C3-C4 69°; C2-C3-C4-N5 116°; C4-N5-O6-H24 180°; C1-C2-C7-C8 68°; C12-C13-C14-N15 122°; C2 on C7 equatorial; C8 on C7 axial; C14 on C13 axial | 0.00 |
| 2 | C1-C2-C3-C4 175°; C2-C3-C4-N5 127°; C4-N5-O6-H24 -180°; C1-C2-C7-C8 76°; C12-C13-C14-N15 90°; C2 on C7 equatorial; C8 on C7 axial; C14 on C13 axial | 0.46 |
| 3 | C1-C2-C3-C4 -65°; C2-C3-C4-N5 94°; C4-N5-O6-H24 -179°; C1-C2-C7-C8 53°; C12-C13-C14-N15 103°; C2 on C7 equatorial; C8 on C7 axial; C14 on C13 axial | 1.30 |
| 4 | C1-C2-C3-C4 163°; C2-C3-C4-N5 -98°; C4-N5-O6-H24 179°; C1-C2-C7-C8 70°; C12-C13-C14-N15 96°; C2 on C7 equatorial; C8 on C7 axial; C14 on C13 axial | 1.84 |
| 5 | C1-C2-C3-C4 73°; C2-C3-C4-N5 -119°; C4-N5-O6-H24 179°; C1-C2-C7-C8 -65°; C12-C13-C14-N15 110°; C2 on C7 equatorial; C8 on C7 axial; C14 on C13 axial | 2.22 |

C[C@H](C/C=N/O)C1CCCC1

| conformer | shape | ΔE (kcal/mol) |
| --- | --- | --- |
| 1 | C1-C2-C3-C4 62°; C2-C3-C4-N5 -119°; C4-N5-O6-H19 180°; C1-C2-C7-C8 -176° | 0.00 |
| 2 | C1-C2-C3-C4 -66°; C2-C3-C4-N5 -116°; C4-N5-O6-H19 179°; C1-C2-C7-C8 -61° | 0.12 |
| 3 | C1-C2-C3-C4 -66°; C2-C3-C4-N5 114°; C4-N5-O6-H19 180°; C1-C2-C7-C8 -180° | 0.42 |
| 4 | C1-C2-C3-C4 59°; C2-C3-C4-N5 109°; C4-N5-O6-H19 -179°; C1-C2-C7-C8 -176° | 0.52 |
| 5 | C1-C2-C3-C4 70°; C2-C3-C4-N5 9°; C4-N5-O6-H19 179°; C1-C2-C7-C8 -175° | 0.92 |

C[C@H](C/C=N/O)N(N)[C@@]12CC[C@@H](Br)C[C@@H]1CCC[C@@H]2Cl

| conformer | shape | ΔE (kcal/mol) |
| --- | --- | --- |
| 1 | C1-C2-C3-C4 83°; C2-C3-C4-N5 -110°; C4-N5-O6-H28 180°; C1-C2-N7-N8 81°; C2-N7-N8-H29 40°; N7 on C9 axial; C19 on C9 equatorial; Br13 on C12 equatorial; C16 on C15 axial; N7 on C9 equatorial; C10 on C9 axial; C14 on C15 equatorial; Cl20 on C19 equatorial | 0.00 |
| 2 | C1-C2-C3-C4 81°; C2-C3-C4-N5 5°; C4-N5-O6-H28 180°; C1-C2-N7-N8 79°; C2-N7-N8-H29 -140°; N7 on C9 axial; C19 on C9 equatorial; Br13 on C12 equatorial; C16 on C15 axial; N7 on C9 equatorial; C10 on C9 axial; C14 on C15 equatorial; Cl20 on C19 equatorial | 1.95 |
| 3 | C1-C2-C3-C4 -76°; C2-C3-C4-N5 97°; C4-N5-O6-H28 -178°; C1-C2-N7-N8 57°; C2-N7-N8-H29 48°; N7 on C9 axial; C19 on C9 equatorial; Br13 on C12 equatorial; C16 on C15 axial; N7 on C9 equatorial; C10 on C9 axial; C14 on C15 equatorial; Cl20 on C19 equatorial | 2.45 |
| 4 | C1-C2-C3-C4 60°; C2-C3-C4-N5 -126°; C4-N5-O6-H28 180°; C1-C2-N7-N8 -56°; C2-N7-N8-H29 75°; N7 on C9 axial; C19 on C9 equatorial; Br13 on C12 equatorial; C16 on C15 axial; N7 on C9 equatorial; C10 on C9 axial; C14 on C15 equatorial; Cl20 on C19 equatorial | 4.74 |
| 5 | C1-C2-C3-C4 67°; C2-C3-C4-N5 106°; C4-N5-O6-H28 -179°; C1-C2-N7-N8 -165°; C2-N7-N8-H29 32°; N7 on C9 axial; C19 on C9 equatorial; Br13 on C12 equatorial; C16 on C15 axial; N7 on C9 equatorial; C10 on C9 axial; C14 on C15 equatorial; Cl20 on C19 equatorial | 5.57 |

C[C@H](C/C=N\O)N(N)[C@]12CC[C@H](Br)C[C@@H]1CCC[C@@H]2Cl

| conformer | shape | ΔE (kcal/mol) |
| --- | --- | --- |
| 1 | C1-C2-C3-C4 57°; C2-C3-C4-N5 -106°; C4-N5-O6-H28 -178°; C1-C2-N7-N8 43°; C2-N7-N8-H29 72°; N7 on C9 axial; C19 on C9 equatorial; Br13 on C12 equatorial; C16 on C15 equatorial; N7 on C9 axial; C10 on C9 equatorial; C14 on C15 equatorial; Cl20 on C19 equatorial | 0.00 |
| 2 | C1-C2-C3-C4 60°; C2-C3-C4-N5 76°; C4-N5-O6-H28 178°; C1-C2-N7-N8 41°; C2-N7-N8-H29 149°; N7 on C9 axial; C19 on C9 equatorial; Br13 on C12 equatorial; C16 on C15 equatorial; N7 on C9 axial; C10 on C9 equatorial; C14 on C15 equatorial; Cl20 on C19 equatorial | 1.33 |
| 3 | C1-C2-C3-C4 61°; C2-C3-C4-N5 -138°; C4-N5-O6-H28 179°; C1-C2-N7-N8 42°; C2-N7-N8-H29 -94°; N7 on C9 axial; C19 on C9 equatorial; Br13 on C12 equatorial; C16 on C15 equatorial; N7 on C9 axial; C10 on C9 equatorial; C14 on C15 equatorial; Cl20 on C19 equatorial | 3.55 |
| 4 | C1-C2-C3-C4 62°; C2-C3-C4-N5 -104°; C4-N5-O6-H28 -178°; C1-C2-N7-N8 61°; C2-N7-N8-H29 -72° | 4.64 |
| 5 | C1-C2-C3-C4 179°; C2-C3-C4-N5 121°; C4-N5-O6-H28 180°; C1-C2-N7-N8 72°; C2-N7-N8-H29 69°; hydrogen bond N8-H···O6 2.20 Å | 4.93 |

C[C@H](C/C=N/O)c1cc[nH]c1

| conformer | shape | ΔE (kcal/mol) |
| --- | --- | --- |
| 1 | C1-C2-C3-C4 177°; C2-C3-C4-N5 -117°; C4-N5-O6-H19 179°; C1-C2-C7-C8 57° | 0.00 |
| 2 | C1-C2-C3-C4 -64°; C2-C3-C4-N5 119°; C4-N5-O6-H19 -179°; C1-C2-C7-C8 -173° | 0.22 |
| 3 | C1-C2-C3-C4 63°; C2-C3-C4-N5 -118°; C4-N5-O6-H19 179°; C1-C2-C7-C8 63° | 0.62 |
| 4 | C1-C2-C3-C4 178°; C2-C3-C4-N5 -118°; C4-N5-O6-H19 179°; C1-C2-C7-C8 -134° | 0.78 |
| 5 | C1-C2-C3-C4 62°; C2-C3-C4-N5 111°; C4-N5-O6-H19 -179°; C1-C2-C7-C8 59° | 1.12 |

C[C@H](C/C=N\O)c1cc[nH]c1

| conformer | shape | ΔE (kcal/mol) |
| --- | --- | --- |
| 1 | C1-C2-C3-C4 177°; C2-C3-C4-N5 -84°; C4-N5-O6-H19 -178°; C1-C2-C7-C8 57° | 0.00 |
| 2 | C1-C2-C3-C4 176°; C2-C3-C4-N5 -82°; C4-N5-O6-H19 -178°; C1-C2-C7-C8 -158° | 0.43 |
| 3 | C1-C2-C3-C4 62°; C2-C3-C4-N5 79°; C4-N5-O6-H19 179°; C1-C2-C7-C8 -171° | 0.67 |
| 4 | C1-C2-C3-C4 64°; C2-C3-C4-N5 -105°; C4-N5-O6-H19 -179°; C1-C2-C7-C8 62° | 0.70 |
| 5 | C1-C2-C3-C4 -65°; C2-C3-C4-N5 103°; C4-N5-O6-H19 178°; C1-C2-C7-C8 45° | 0.75 |